Enthalpies of isomers of C13H14N4O4, calculated (isolated molecules, 298.15 K, ±1.3 kJ/mol):

isomer	ΔH relative to the lowest isomer listed (kJ/mol)
COC(=O)c1nncc2c1[C@@H](C(C)(C)C#N)[C@@]2(O)C(N)=O	4
COC(=O)c1nncc2c1[C@@H](C(C)(C)C#N)[C@]2(O)C(N)=O	0